Conformers, calculated (isolated molecules, atoms numbered as in the SMILES, hydrogens last, from a machine-learned potential, ±0.4 kJ/mol)

**CC#C/N=C\C=C/c1ccc(C)cc1**

conformer	shape	ΔE (kJ/mol)
1	N4-C5-C6-C7 -171°; C6-C7-C8-C9 -145°	0.00
2	N4-C5-C6-C7 -174°; C6-C7-C8-C9 -144°	0.13
3	N4-C5-C6-C7 -171°; C6-C7-C8-C9 36°	0.15
4	N4-C5-C6-C7 180°; C6-C7-C8-C9 -92°	8.58

**CC#C/N=C\C=C\c1ccc(C)cc1**

conformer	shape	ΔE (kJ/mol)
1	N4-C5-C6-C7 180°; C6-C7-C8-C9 179°	0.00
2	N4-C5-C6-C7 180°; C6-C7-C8-C9 -2°	0.24
3	N4-C5-C6-C7 -6°; C6-C7-C8-C9 170°	14.29

**CC#C/N=C/C=C/c1ccc(F)cc1**

conformer	shape	ΔE (kJ/mol)
1	N4-C5-C6-C7 -180°; C6-C7-C8-C9 -178°	0.00
2	N4-C5-C6-C7 0°; C6-C7-C8-C9 -179°	10.62